# Geometry (calculated, gas phase, Å, at the energy minimum)

## CN(C)c1ccc(C(C)(C)C)nc1, C11H18N2

Rotational constants (GHz): 2.027, 0.407, 0.368

31
CN(C)c1ccc(C(C)(C)C)nc1
H 1.7526 -0.5008 3.8916
H 0.2096 -0.9493 3.1427
H -1.3293 1.6757 -3.6058
C 0.8656 0.8647 -0.3126
H -3.9321 -0.0041 -1.1678
H -3.0496 1.3957 -3.8058
H -4.0943 -0.2485 -2.9177
C -1.1960 0.1601 -1.3426
H 2.9841 -2.0776 2.3872
N -0.3117 -0.9776 0.5996
H 3.4729 0.4697 0.7203
C 1.7595 -0.4198 1.7285
H 1.7055 1.5420 -0.2873
H -3.3127 -1.4753 -1.9375
C -3.4405 -0.4027 -2.0636
C -1.2416 -0.8207 -0.3356
H 0.6957 0.7481 3.2194
H 0.0031 1.8331 -2.0061
C 2.2789 -1.8529 1.5855
H 2.7903 -1.9863 0.6313
C -0.1041 1.0314 -1.2920
C 2.9379 0.5467 1.6677
H -2.4681 2.3421 -2.4218
H -2.0688 -1.5142 -0.2822
H 3.6403 0.3106 2.4674
C -2.2556 1.4818 -3.0692
H 1.4536 -2.5603 1.6343
H 2.6173 1.5805 1.8017
C 1.0585 -0.2715 3.0815
C 0.7472 -0.1570 0.6242
N -2.1680 0.2364 -2.3354

## NCc1cc([C@H](O)B(O)O)ncn1, C6H10BN3O3

Rotational constants (GHz): 1.409, 0.476, 0.385

23
NCc1cc([C@H](O)B(O)O)ncn1
H -2.3173 0.6805 -2.0664
H 3.6185 -0.5539 0.7868
H 3.6462 -1.8412 -0.1971
H -0.1844 -0.2947 1.5591
N 1.2941 -1.5382 -1.1933
C -0.8669 -0.0363 -0.4718
H -2.4535 3.1473 -0.8117
H 1.8563 -1.4868 2.0814
C -2.0831 0.7973 -0.1617
H 1.9517 -2.9319 1.0886
H -0.9938 2.9507 2.2148
C -0.0127 -0.5208 0.5168
H -2.7334 0.1837 0.4746
N 3.4637 -1.5536 0.7565
C 2.0751 -1.8479 1.0773
O -2.0375 3.3261 0.0411
C 0.4220 -1.0352 -2.0512
N -0.6519 -0.2931 -1.7606
H 0.5897 -1.2438 -3.0994
O -1.1448 2.0792 1.8422
B -1.7311 2.1438 0.6174
O -2.7788 1.1451 -1.3509
C 1.0719 -1.2762 0.1075

## O=CN1C[C@H](NC(=O)Nc2nncs2)CN1/C=N\O, C8H11N7O3S

Rotational constants (GHz): 0.603, 0.222, 0.194

30
O=CN1C[C@H](NC(=O)Nc2nncs2)CN1/C=N\O
C 0.2375 -0.2964 -1.7359
S 1.5866 3.6317 2.4961
N -0.9477 -1.6994 -0.2277
C -1.1397 -0.8918 -1.4656
C 1.1598 -1.3675 -1.1459
H -0.1251 3.5798 4.2814
H -0.8634 -3.7689 0.1584
H 2.1530 -1.0034 -0.9068
C 0.1015 3.2380 3.2853
C -1.5055 -2.9732 -0.1914
N 0.3642 0.9447 -0.9958
H -4.3416 -2.5294 -0.9400
N -2.7134 -3.2917 -0.4574
C 0.9837 2.7165 1.1565
C 1.5531 1.5855 -0.9884
O -3.4653 -2.1561 -0.8276
N 0.4408 -1.7117 0.0729
H 0.4181 -0.1239 -2.7938
H 2.6427 2.9590 -0.0138
N 1.7165 2.5668 0.0074
N -0.2017 2.2087 1.3507
O 1.8911 -0.6628 1.5032
O 2.4574 1.3841 -1.7742
H -1.9064 -0.1379 -1.3135
H -1.4445 -1.5416 -2.2835
H -0.0714 -1.0107 1.9413
H 1.2198 -2.2370 -1.8000
C 0.7801 -1.0648 1.2510
H -0.2739 1.1459 -0.2325
N -0.7063 2.5073 2.5894